## Computed isomers (isolated molecules, 298.15 K)

### C10H9N3O2 (±1 kJ/mol)

| isomer | ΔH relative to the lowest isomer listed (kJ/mol) |
| --- | --- |
| N#CCC(=O)O/N=C/c1ccc(N)cc1 | 0 |
| N#CCC(=O)O/N=C\c1ccc(N)cc1 | 6 |

### C11H13NOS (±1 kJ/mol)

| isomer | ΔH relative to the lowest isomer listed (kJ/mol) |
| --- | --- |
| Cc1ccc([C@@H](C#N)C[S@@](C)=O)cc1 | 4 |
| Cc1ccc([C@@H](C#N)C[S@](C)=O)cc1 | 0 |

### C7H15NO (±1.7 kJ/mol)

| isomer | ΔH relative to the lowest isomer listed (kJ/mol) |
| --- | --- |
| C[N+](C)([O-])CCC1CC1 | 404 |
| CC(C)C[C@@H](C)C(N)=O | 0 |
| C=CCCC[N+](C)(C)[O-] | 380 |
| C=C(C)CC[N+](C)(C)[O-] | 366 |
| CC(C)(C)C(=N)CCO | 98 |
| COCCC(=N)C(C)C | 155 |

### C12H22OS (±3 kJ/mol)

| isomer | ΔH relative to the lowest isomer listed (kJ/mol) |
| --- | --- |
| CO[C@@H]1C[C@@H](C(C)C)C[C@H]2SCC[C@H]12 | 39 |
| O[C@@H](C1CCCCC1)[C@@H]1CCCSC1 | 0 |
| CCO[C@@]12CCCCC[C@H]1CSCC2 | 46 |
| CS[C@@]12CCC[C@@H]1O[C@H](C(C)(C)C)C2 | 16 |